## Geometry and vibrations of O=C(Nc1cnc2c(c1)CCCC2)Nc1cnsn1, C12H13N5OS, computed (isolated molecules, Å, at the energy minimum)

32
O=C(Nc1cnc2c(c1)CCCC2)Nc1cnsn1
N -5.166 1.167 -4.443
H 3.978 0.059 3.460
C 2.493 -2.453 1.620
H -1.935 -0.053 -1.788
H 3.897 -2.402 3.252
C -0.401 -0.094 -0.398
H -0.849 -1.990 -1.314
C 2.250 0.454 2.239
H 3.307 -2.640 0.913
C 1.472 -1.581 0.939
N -2.765 2.220 -1.997
H 0.318 1.597 0.710
C -0.224 -1.465 -0.598
H 2.544 1.439 1.873
H -2.960 3.204 -1.937
H 4.184 -0.371 1.769
H 2.035 -3.420 1.824
C 3.055 -1.817 2.883
S -4.487 -0.284 -4.165
N 0.680 -2.190 0.043
C 0.418 0.539 0.527
C 1.371 -0.215 1.210
O -1.203 2.708 -0.450
C -4.557 2.045 -3.679
H -4.845 3.085 -3.696
N -3.383 0.177 -3.046
H 1.656 0.625 3.142
C -1.723 1.848 -1.134
C -3.524 1.476 -2.868
N -1.402 0.533 -1.157
H 2.294 -1.819 3.668
C 3.473 -0.380 2.599

Harmonic vibrations (cm^-1): 18, 33, 62, 65, 85, 107, 134, 139, 226, 249, 289, 290, 308, 366, 389, 432, 438, 453, 465, 506, 520, 529, 573, 613, 665, 668, 692, 705, 724, 743, 758, 778, 809, 825, 836, 865, 884, 890, 902, 926, 955, 964, 966, 1010, 1034, 1073, 1089, 1107, 1158, 1167, 1185, 1206, 1231, 1243, 1270, 1277, 1292, 1312, 1342, 1345, 1368, 1375, 1382, 1390, 1404, 1450, 1480, 1484, 1497, 1507, 1508, 1527, 1579, 1600, 1647, 1654, 1777, 3020, 3022, 3027, 3032, 3075, 3087, 3088, 3094, 3140, 3217, 3232, 3496, 3640
Zero-point energy: 658 kJ/mol
Entropy at 298.15 K (vibrations below 60 cm^-1 counted as 60): 536.9 J/(mol K)
Rotational constants (GHz): 1.067, 0.135, 0.121